Distorted molecules, calculated forces (eV/Å, ±0.009) and positions (Å). Atoms in the order of the SMILES, hydrogens last

## C=CCN/C=C/c1ccco1

Energy above the relaxed shape: 1.431 eV

atom Fx Fy Fz x y z
C1 1.041 1.992 1.524 -2.121 -3.447 -2.212
C2 -1.993 -2.415 1.435 -1.993 -2.807 -1.040
C3 0.517 0.341 -4.558 -0.954 -1.853 -0.636
N4 3.363 3.595 3.727 -1.585 -0.683 -0.270
C5 0.678 -1.414 -0.621 -0.790 0.464 0.157
C6 -5.178 -2.050 -0.782 0.603 0.451 0.337
C7 1.319 3.368 1.803 1.290 1.514 0.841
C8 0.828 -1.961 -0.903 2.603 1.690 1.193
C9 2.774 3.927 1.439 2.733 3.007 1.587
C10 1.141 -1.717 -0.292 1.519 3.629 1.542
O11 -0.552 -1.923 -1.072 0.613 2.733 1.129
H12 1.403 0.438 -1.240 -1.527 -3.152 -3.011
H13 -1.908 -1.540 0.045 -2.803 -4.160 -2.482
H14 1.106 0.316 -1.349 -2.725 -3.065 -0.190
H15 1.421 -1.277 2.071 -0.363 -2.155 0.140
H16 -0.712 -0.229 1.108 -0.244 -1.695 -1.541
H17 -2.885 0.749 -1.980 -2.339 -0.387 -0.751
H18 0.335 -0.312 -0.092 -1.390 1.364 0.310
H19 0.831 -0.312 -0.240 1.035 -0.519 0.290
H20 -1.296 0.862 0.140 3.448 0.956 1.082
H21 -2.036 -1.458 -0.504 3.712 3.588 1.860
H22 -0.202 1.019 0.341 1.163 4.606 1.664

## N#C[C@@H](COc1ccccc1)OC(F)(F)F

Energy above the relaxed shape: 5.174 eV

atom Fx Fy Fz x y z
N1 2.715 -6.869 6.032 -2.805 3.323 -1.737
C2 -4.047 10.409 -7.826 -2.436 2.391 -0.934
C3 1.058 -2.012 4.418 -1.974 1.311 -0.258
C4 -2.800 -3.518 -2.995 -0.540 0.992 -0.532
O5 4.933 0.622 -0.774 -0.422 -0.321 -0.001
C6 -9.112 -7.027 5.266 1.067 -0.733 -0.168
C7 3.545 9.790 -7.487 1.987 -0.273 -0.847
C8 -0.218 -1.705 1.387 3.262 -0.767 -1.018
C9 4.777 -1.034 -2.655 3.450 -1.926 -0.307
C10 0.834 -4.886 2.633 2.461 -2.560 0.366
C11 -3.288 4.893 1.332 1.228 -2.106 0.372
O12 2.263 -0.682 -5.625 -2.019 1.559 1.380
C13 2.645 0.897 4.438 -3.169 1.126 1.803
F14 -0.002 0.455 0.300 -3.387 -0.185 1.763
F15 -3.113 0.860 -0.902 -4.130 1.745 1.272
F16 -2.144 -1.691 -0.715 -2.956 1.602 3.139
H17 0.413 -0.325 -0.049 -2.657 0.476 -0.410
H18 -0.515 -0.165 0.970 -0.396 0.966 -1.663
H19 2.111 2.290 1.970 0.134 1.695 -0.277
H20 0.917 -2.971 1.811 1.726 0.809 -1.485
H21 0.302 0.413 -0.365 4.015 -0.343 -1.630
H22 -1.525 1.134 0.859 4.428 -2.505 -0.522
H23 -0.109 2.130 -1.419 2.655 -3.564 0.956
H24 0.361 -1.009 -0.605 0.422 -2.293 1.092

## CS(=O)(=O)[C@@](O)(C#N)Cc1ccc(Cl)cc1

Energy above the relaxed shape: 0.376 eV

atom Fx Fy Fz x y z
C1 1.622 6.021 0.552 -0.282 -1.909 1.222
S2 0.026 0.102 0.036 -1.802 -1.029 1.071
O3 0.001 -0.017 -0.018 -2.373 -1.291 -0.214
O4 0.006 -0.013 0.000 -2.575 -1.244 2.265
C5 0.005 0.006 0.006 -1.393 0.781 1.152
O6 -0.013 0.008 0.006 -2.565 1.397 1.583
C7 0.025 -0.006 0.025 -0.303 0.951 2.134
N8 -0.030 0.003 -0.025 0.550 1.065 2.907
C9 0.014 0.015 -0.015 -1.040 1.362 -0.217
C10 -0.031 0.001 -0.004 0.207 0.803 -0.849
C11 0.029 -0.005 -0.004 0.115 -0.156 -1.857
C12 -0.025 -0.007 -0.006 1.259 -0.697 -2.433
C13 0.012 0.016 0.028 2.505 -0.271 -1.995
Cl14 -0.007 0.006 0.003 3.933 -0.945 -2.701
C15 0.005 -0.016 -0.021 2.622 0.693 -1.002
C16 0.016 -0.015 -0.014 1.471 1.229 -0.439
H17 0.009 0.083 0.037 0.381 -1.617 0.411
H18 0.002 0.083 -0.046 0.156 -1.711 2.196
H19 -1.658 -6.276 -0.556 -0.529 -2.830 1.139
H20 -0.004 0.000 -0.002 -2.936 0.862 2.300
H21 0.001 0.000 0.007 -1.908 1.178 -0.848
H22 -0.004 -0.009 -0.002 -0.951 2.439 -0.069
H23 -0.006 0.001 -0.002 -0.858 -0.497 -2.181
H24 0.001 0.002 -0.004 1.187 -1.441 -3.213
H25 -0.001 0.004 0.002 3.600 1.020 -0.681
H26 0.003 0.014 0.016 1.564 1.983 0.330

## N/C=C/[C@@H](O)c1cccs1

Energy above the relaxed shape: 4.327 eV

atom Fx Fy Fz x y z
N1 -5.959 1.155 -0.186 -1.147 -2.239 -2.590
C2 -1.626 -0.560 2.800 -1.279 -1.348 -1.558
C3 -6.201 3.560 1.769 -0.312 -1.183 -0.611
C4 -2.430 -6.656 -1.046 -0.631 -0.308 0.714
O5 -0.115 2.615 -1.678 -0.524 -1.366 1.938
C6 3.200 5.825 0.498 0.347 0.596 0.997
C7 -0.234 -0.431 -0.895 0.284 1.960 0.588
C8 -3.913 -1.141 -0.215 1.517 2.691 0.843
C9 5.870 15.932 -2.484 2.277 1.789 1.591
S10 -4.969 -12.778 1.297 1.925 0.408 1.785
H11 5.725 -1.106 -1.606 -0.311 -2.411 -2.910
H12 -0.014 -0.408 0.209 -1.709 -1.935 -3.382
H13 3.448 0.237 -0.479 -2.477 -1.163 -1.333
H14 4.201 -1.728 -0.559 0.612 -1.520 -0.556
H15 0.775 -0.466 0.522 -1.648 0.140 0.589
H16 -0.505 -0.650 -0.423 -1.011 -2.129 1.666
H17 1.564 -0.909 1.194 -0.610 2.397 -0.002
H18 1.199 -1.186 0.704 1.458 3.778 0.586
H19 -0.015 -1.305 0.577 3.202 2.325 1.857

## C=CCC[C@@H](C=C)CF

Energy above the relaxed shape: 0.254 eV

atom Fx Fy Fz x y z
C1 0.016 0.045 0.001 0.616 -2.423 -1.356
C2 -0.001 -0.024 -0.023 1.193 -1.223 -1.409
C3 0.101 0.004 0.005 1.659 -0.449 -0.216
C4 -0.557 -0.428 -0.511 0.978 0.916 -0.104
C5 2.386 3.366 4.531 -0.568 0.770 0.052
C6 -0.254 -0.302 -0.927 -0.855 0.174 1.431
C7 -0.008 -0.027 0.188 -1.601 -0.921 1.575
C8 -0.142 -0.798 -0.528 -1.173 2.193 0.080
F9 -0.026 0.177 -0.062 -0.924 2.810 -1.140
H10 -0.003 -0.005 -0.010 0.299 -2.937 -2.252
H11 -0.002 -0.012 0.017 0.452 -2.921 -0.410
H12 0.001 -0.002 0.011 1.335 -0.748 -2.376
H13 0.030 -0.017 0.001 2.738 -0.292 -0.289
H14 -0.002 0.012 -0.013 1.479 -1.035 0.688
H15 0.083 0.009 -0.018 1.164 1.492 -1.012
H16 -0.291 -0.024 0.040 1.421 1.476 0.724
H17 -1.422 -1.904 -2.529 -0.974 0.220 -0.685
H18 0.054 0.115 -0.205 -0.436 0.651 2.313
H19 -0.019 -0.027 0.002 -1.803 -1.340 2.550
H20 -0.010 -0.015 0.006 -2.021 -1.425 0.715
H21 0.124 -0.248 0.016 -0.762 2.837 0.860
H22 -0.060 0.106 0.008 -2.253 2.124 0.199

## C#C[C@@H]1CC[C@H]1[S@](C)=O

Energy above the relaxed shape: 1.016 eV

atom Fx Fy Fz x y z
C1 -2.660 7.910 -0.216 0.742 -2.789 0.842
C2 2.665 -7.049 0.657 0.344 -1.571 0.817
C3 -3.372 -1.476 -1.034 -0.096 -0.230 0.828
C4 1.541 -1.135 -2.337 -1.618 0.051 1.318
C5 -3.017 0.010 0.158 -1.654 1.049 0.138
C6 0.513 2.416 1.250 -0.520 0.295 -0.556
S7 0.300 0.185 -0.493 0.675 1.469 -1.268
C8 -3.276 -0.738 -2.475 2.018 0.258 -1.563
O9 -0.186 -0.673 -0.290 1.122 2.374 -0.161
H10 0.762 -2.181 0.031 1.110 -3.731 0.880
H11 1.754 1.715 1.328 0.554 0.445 1.234
H12 0.360 0.340 -0.048 -2.238 -0.841 1.135
H13 -0.119 0.808 1.709 -1.760 0.368 2.295
H14 0.511 0.095 -0.232 -1.417 2.043 0.502
H15 1.500 -0.093 0.077 -2.693 1.120 -0.325
H16 -0.279 -1.080 -0.936 -0.840 -0.409 -1.262
H17 0.755 1.337 1.332 1.593 -0.519 -2.325
H18 1.242 0.530 -0.163 2.801 0.789 -2.017
H19 1.007 -0.921 1.679 2.147 -0.197 -0.644

## CC(=O)OC[SiH2]CF

Energy above the relaxed shape: 6.809 eV

atom Fx Fy Fz x y z
C1 -2.056 4.081 4.524 -0.174 0.696 -3.002
C2 -6.387 -9.454 -21.942 0.016 0.347 -1.342
O3 8.476 16.123 16.784 0.408 1.086 -0.735
O4 -0.136 -6.320 6.188 -0.216 -0.846 -1.461
C5 -5.011 -2.598 -0.512 0.188 -1.293 0.060
Si6 -7.868 -7.670 -8.035 -0.576 -0.354 1.621
C7 7.962 6.215 5.981 0.527 0.460 2.358
F8 0.445 0.665 -0.380 1.407 -0.554 2.837
H9 0.632 -1.461 -1.160 0.137 1.778 -3.023
H10 0.604 -0.866 -1.621 0.057 -0.133 -3.570
H11 -0.319 -0.482 -1.392 -1.240 0.862 -2.778
H12 -0.384 1.086 0.450 -0.099 -2.379 -0.021
H13 4.615 0.370 -0.194 1.171 -1.404 0.078
H14 -0.610 0.718 0.264 -1.676 0.287 0.938
H15 -0.292 -0.140 0.554 -1.042 -1.487 2.397
H16 -0.614 0.185 1.067 0.206 0.992 3.223
H17 0.945 -0.451 -0.575 0.974 1.302 1.844

## N#CC[C@@H](CN)C(F)F

Energy above the relaxed shape: 0.209 eV

atom Fx Fy Fz x y z
N1 -1.153 0.544 -0.396 2.410 -0.490 2.412
C2 0.946 -0.465 0.318 1.409 -0.018 2.039
C3 0.934 -1.101 0.484 0.167 0.563 1.496
C4 -0.128 -0.453 -1.257 0.112 0.408 0.007
C5 1.490 0.842 0.855 0.014 -1.068 -0.461
N6 -1.862 -0.971 -0.594 0.111 -1.144 -1.889
C7 -0.006 -0.579 -2.641 -1.074 1.189 -0.508
F8 -0.717 -0.290 0.730 -2.203 0.793 0.096
F9 0.139 0.852 0.321 -0.922 2.496 -0.260
H10 -0.105 1.126 0.352 0.149 1.586 1.758
H11 -0.359 -0.132 0.178 -0.666 0.068 1.966
H12 -0.197 0.014 0.149 1.009 0.840 -0.459
H13 -0.850 -0.464 0.264 -0.925 -1.450 -0.145
H14 -0.411 0.100 -0.070 0.820 -1.622 0.060
H15 1.533 0.265 -0.340 1.025 -1.040 -2.223
H16 0.143 0.638 0.200 -0.207 -2.062 -2.221
H17 0.602 0.074 1.447 -1.269 1.067 -1.626